Electron affinities of radicals (computed, gas phase, 298.15 K, machine-learned potential, ±0.5 kcal/mol)

radical: anion | electron affinity (kcal/mol)
N#Cc1cccc(C([O])=O)n1: N#Cc1cccc(C(=O)[O-])n1 | 92.4